Computed geometry of C[S@](=O)[C@@H](CN)C[C@@H]1CO1, C6H13NO2S (isolated molecules, Å, at the energy minimum)

Rotational constants (GHz): 1.873, 0.723, 0.616

23
C6H13NO2S
H -0.9534 1.4683 2.7087
O 0.3850 -0.1686 2.4736
H 0.8703 1.3603 -2.0665
C -0.1162 -0.8921 -0.6070
H 1.7599 0.6444 0.8538
H -0.2515 1.4911 -3.4694
H -1.2100 0.0596 3.8602
S -0.5388 -0.5457 -2.3495
H 1.8755 -1.3399 -1.2611
O -2.0195 -0.6435 -2.4376
H -0.5349 1.0106 0.3209
C 1.3957 -0.9293 -0.3700
H -0.8634 1.7442 -1.8183
C -0.1438 1.2015 -2.4273
C -0.9075 -0.0136 0.3512
H 2.9634 0.3555 -0.1950
C -0.8185 -0.5102 1.7633
H 1.5853 -1.6337 0.4459
H -1.9516 -0.0080 0.0296
N 1.9571 0.3948 -0.1083
H -1.1355 -1.5341 1.9342
H -0.4903 -1.9181 -0.5297
C -0.8574 0.4067 2.8983